Computed reaction enthalpies from bond strengths (gas phase, 298.15 K, bond dissociation enthalpies in kJ/mol, from a machine-learned potential, ±1.9 kJ/mol)

O=C(O)COCF + methane (C) -> methanol (CO) + O=CCOCF; broken O-C in O=C(O)COCF 455.7, C-H in methane (C) 438.0; formed O-C in methanol (CO) 384.1, C-H in O=CCOCF 372.7; ΔH 893.7 - 756.8 = 136.9 kJ/mol